Reaction thermochemistry (calculated, isolated molecules, 298.15 K, ±0.5 kcal/mol):

reaction	ΔH (kcal/mol)
C=CCc1cc([N+](=O)[O-])cs1 + O = C=CCc1cccs1 + O[N+](=O)[O-]	29.6
CC(Cl)Cc1cccs1 = C=CCc1cccs1 + Cl	18.4
C=C + CCc1cccs1 = C=CCc1cccs1 + C	-4.9
CCCc1cccs1 = C=CCc1cccs1 + [H][H]	30.8
BrCC(Br)Cc1cccs1 = C=CCc1cccs1 + BrBr	30.4
CC(Br)Cc1cccs1 = C=CCc1cccs1 + Br	20.2
CC(O)Cc1cccs1 = C=CCc1cccs1 + O	14.4
C=CC + Cc1cccs1 = C=CCc1cccs1 + C	-2.1
C#CC + CC=CC = CC#CC=CC + C	-8.4
C#CC=CC + CC = CC#CC=CC + C	-7.0
CC#CC(Br)CC = CC#CC=CC + Br	11.9
CC=CC=CC = CC#CC=CC + [H][H]	40.0
CC=CC#CCCl + Cl = CC#CC=CC + ClCl	23.6
CC#CC=CCCl + Cl = CC#CC=CC + ClCl	27.1
CC#CCC(C)O = CC#CC=CC + O	9.0
CC#CCC(C)Cl = CC#CC=CC + Cl	12.9